**Conformers (calculated, isolated molecules, atoms numbered as in the SMILES, hydrogens last, machine-learned potential, ±0.1 kcal/mol)**

C#CCOC(=O)OCC(N)=O:

conformer: shape | energy above the lowest (kcal/mol)
1: C2-C3-O4-C5 -81°; C3-O4-C5-O6 -4°; O4-C5-O7-C8 179°; C5-O7-C8-C9 179°; O7-C8-C9-N10 -3° | 0.00
2: C2-C3-O4-C5 178°; C3-O4-C5-O6 0°; O4-C5-O7-C8 180°; C5-O7-C8-C9 178°; O7-C8-C9-N10 -1° | 0.12
3: C2-C3-O4-C5 -79°; C3-O4-C5-O6 -5°; O4-C5-O7-C8 176°; C5-O7-C8-C9 -93°; O7-C8-C9-N10 -5° | 0.62
4: C2-C3-O4-C5 78°; C3-O4-C5-O6 5°; O4-C5-O7-C8 -174°; C5-O7-C8-C9 -87°; O7-C8-C9-N10 53°; hydrogen bond N10-H···O6 2.07 Å | 0.74

C=C[C@@H](C[C@@H](C=C)SC)c1ccc(C#N)cc1:

1: C1-C2-C3-C4 -130°; C2-C3-C4-C5 -175°; C3-C4-C5-C6 61°; C4-C5-C6-C7 -127°; C4-C5-S8-C9 172° | 0.00
2: C1-C2-C3-C4 114°; C2-C3-C4-C5 -62°; C3-C4-C5-C6 174°; C4-C5-C6-C7 -127°; C4-C5-S8-C9 170° | 0.68
3: C1-C2-C3-C4 115°; C2-C3-C4-C5 -62°; C3-C4-C5-C6 173°; C4-C5-C6-C7 -127°; C4-C5-S8-C9 170° | 0.71
4: C1-C2-C3-C4 -9°; C2-C3-C4-C5 -72°; C3-C4-C5-C6 169°; C4-C5-C6-C7 12°; C4-C5-S8-C9 -64° | 1.65
5: C1-C2-C3-C4 -4°; C2-C3-C4-C5 -176°; C3-C4-C5-C6 63°; C4-C5-C6-C7 -126°; C4-C5-S8-C9 -63° | 2.45

C=C/C=C/N(C)CCF:

1: C1-C2-C3-C4 -180°; C3-C4-N5-C6 -5°; C4-N5-C7-C8 75°; N5-C7-C8-F9 68° | 0.00
2: C1-C2-C3-C4 -180°; C3-C4-N5-C6 160°; C4-N5-C7-C8 74°; N5-C7-C8-F9 69° | 0.53
3: C1-C2-C3-C4 180°; C3-C4-N5-C6 -6°; C4-N5-C7-C8 78°; N5-C7-C8-F9 180° | 0.84
4: C1-C2-C3-C4 180°; C3-C4-N5-C6 -160°; C4-N5-C7-C8 -75°; N5-C7-C8-F9 179° | 1.68
5: C1-C2-C3-C4 -31°; C3-C4-N5-C6 3°; C4-N5-C7-C8 -74°; N5-C7-C8-F9 -69° | 2.59